Conformers of CC(C)C[C@H](C)[C@H]1CCC[C@@H](N(Cc2cnc[nH]2)P(C)C)O1 (calculated, isolated molecules, atoms numbered as in the SMILES, hydrogens last, ±0.4 kJ/mol)

conformer: shape | energy above the lowest (kJ/mol)
- 1: C1-C2-C4-C5 -178°; C2-C4-C5-C6 -57°; C4-C5-C7-C8 -171°; C10-C11-N12-C13 69°; C11-N12-C13-C14 85°; C5 on C7 equatorial; N12 on C11 equatorial | 0.00
- 2: C1-C2-C4-C5 178°; C2-C4-C5-C6 83°; C4-C5-C7-C8 -175°; C10-C11-N12-C13 54°; C11-N12-C13-C14 -98°; C5 on C7 equatorial; N12 on C11 equatorial | 15.25
- 3: C1-C2-C4-C5 -89°; C2-C4-C5-C6 -167°; C4-C5-C7-C8 -90°; C10-C11-N12-C13 -162°; C11-N12-C13-C14 66°; C5 on C7 equatorial; N12 on C11 equatorial | 25.24
- 4: C1-C2-C4-C5 63°; C2-C4-C5-C6 -153°; C4-C5-C7-C8 -178°; C10-C11-N12-C13 45°; C11-N12-C13-C14 71° | 28.70
- 5: C1-C2-C4-C5 173°; C2-C4-C5-C6 79°; C4-C5-C7-C8 88°; C10-C11-N12-C13 -163°; C11-N12-C13-C14 68°; C5 on C7 equatorial; N12 on C11 equatorial | 32.82